# Computed reaction enthalpies from bond strengths (gas phase, 298.15 K, bond dissociation enthalpies in kJ/mol, ±2 kJ/mol)

CB(C)CP(C)C + hydrogen sulfide (S) -> CB(C)CS + CPC; broken C-P in CB(C)CP(C)C 287.0, S-H in hydrogen sulfide (S) 380.5; formed C-S in CB(C)CS 292.5, P-H in CPC 335.3; ΔH 667.5 - 627.8 = 39.7 kJ/mol

CS(=O)(=O)c1nc2ccc(Cl)cc2[nH]1 + hydrogen bromide (Br) -> CS(=O)(=O)c1nc2ccc(Br)cc2[nH]1 + hydrogen chloride (Cl); broken C-Cl in CS(=O)(=O)c1nc2ccc(Cl)cc2[nH]1 404.4, Br-H in hydrogen bromide (Br) 364.7; formed C-Br in CS(=O)(=O)c1nc2ccc(Br)cc2[nH]1 342.6, Cl-H in hydrogen chloride (Cl) 431.1; ΔH 769.1 - 773.7 = -4.6 kJ/mol